One bond to hydrogen stretched or pressed, calculated positions (Å) and forces (eV/Å, ±0.009). Atoms in the order of the SMILES, hydrogens last

molecule                 bond    relaxed length (Å)  length (Å)  force on H, away from its neighbour (eV/Å)  energy above the relaxed shape (eV)
CC(=O)[C@@H](C=O)CC(F)F  C1–H13  1.085               1.194       -2.728                                      0.164

**CC(=O)[C@@H](C=O)CC(F)F**

18
positions, forces
C 0.135 -1.583 1.869 0.482 0.385 2.382
C -0.056 -0.266 1.177 0.017 0.048 0.136
O -0.075 0.789 1.771 -0.005 0.012 -0.017
C -0.213 -0.294 -0.340 0.000 -0.018 -0.009
C -1.504 -0.968 -0.760 0.007 0.007 -0.009
O -2.351 -1.372 -0.005 0.004 -0.004 -0.002
C -0.167 1.099 -0.964 -0.013 -0.006 0.010
C 1.197 1.728 -0.866 0.018 -0.004 -0.037
F 2.120 0.921 -1.469 -0.012 0.011 0.016
F 1.199 2.903 -1.543 -0.004 0.007 -0.003
H 0.951 -2.137 1.406 0.038 -0.001 0.071
H -0.774 -2.174 1.760 -0.007 -0.007 0.081
H 0.366 -1.401 3.026 -0.532 -0.411 -2.644
H 0.596 -0.898 -0.767 0.003 -0.011 -0.001
H -1.635 -1.049 -1.854 -0.010 0.007 0.011
H -0.878 1.754 -0.463 0.003 -0.008 -0.005
H -0.422 1.048 -2.024 0.001 -0.008 0.000
H 1.528 1.917 0.151 0.010 0.000 0.019